# Reaction enthalpies from bond strengths (calculated, isolated molecules, 298.15 K, bond dissociation enthalpies in kcal/mol, ±0.5 kcal/mol)

COCSCCCl + O (water) -> COO (methyl hydroperoxide) + CSCCCl
Broken: O-C in COCSCCCl 79.9, O-H in O (water) 118.6
Formed: O-O in COO (methyl hydroperoxide) 44.1, C-H in CSCCCl 93.6
ΔH = 198.5 - 137.7 = 60.8 kcal/mol

COCCC(=O)C(=O)O + Br (hydrogen bromide) -> COCCBr + O=CC(=O)O
Broken: C-C in COCCC(=O)C(=O)O 88.6, Br-H in Br (hydrogen bromide) 87.2
Formed: C-Br in COCCBr 71.2, C-H in O=CC(=O)O 91.2
ΔH = 175.8 - 162.4 = 13.4 kcal/mol